Calculated positions (Å) and forces (eV/Å, ±0.009), distorted molecules. Atoms in the order of the SMILES, hydrogens last

O=S(=O)(O)O/C=C\CC1CC1:

Energy above the relaxed shape: 0.590 eV

atom x y z Fx Fy Fz
O1 3.359 0.788 2.754 -0.013 -0.009 0.003
S2 1.989 1.078 2.925 0.012 0.027 -0.018
O3 1.511 2.301 3.440 0.005 -0.010 0.005
O4 1.331 -0.040 3.820 -0.007 0.003 0.007
O5 1.337 0.801 1.518 -0.008 -0.010 0.002
C6 -0.016 1.134 1.346 -0.180 0.172 0.095
C7 -0.740 0.490 0.441 1.395 -0.703 -0.059
C8 -0.141 -0.645 -0.422 -9.487 1.891 -1.937
C9 -0.415 -0.252 -1.906 1.007 -0.303 0.663
C10 -1.760 -0.411 -2.558 0.082 -0.139 0.390
C11 -0.629 -1.339 -2.918 0.030 0.045 -0.099
H12 1.812 -0.866 3.684 0.009 -0.009 0.000
H13 -0.357 1.949 1.964 0.029 0.032 0.027
H14 -1.759 0.832 0.323 0.047 -0.260 -0.223
H15 0.772 -0.861 -0.224 5.909 -1.342 1.269
H16 -0.862 -1.511 -0.254 1.236 0.583 -0.010
H17 0.175 0.596 -2.228 -0.040 0.009 -0.101
H18 -2.558 -0.812 -1.951 -0.050 -0.035 -0.016
H19 -2.068 0.320 -3.289 0.036 0.051 0.050
H20 -0.679 -2.354 -2.551 -0.005 0.025 0.009
H21 -0.175 -1.229 -3.889 -0.005 -0.020 -0.056

Bond to hydrogen, length, relaxed length, force on H away from its neighbour:
O4–H12 0.965 0.965 0.012
C6–H13 1.078 1.078 0.030
C7–H14 1.081 1.081 -0.102
C8–H15 0.959 1.089 6.191
C8–H16 1.139 1.094 -1.227
C9–H17 1.082 1.082 0.015
C10–H18 1.080 1.080 0.041
C10–H19 1.079 1.079 -0.010
C11–H20 1.080 1.080 -0.020
C11–H21 1.078 1.078 0.046

CN(C)C[C@H](Br)C(F)F:

Energy above the relaxed shape: 4.629 eV

atom x y z Fx Fy Fz
C1 0.803 0.185 -2.070 -0.848 -6.482 5.217
N2 0.311 0.372 -0.652 -0.812 8.734 -6.825
C3 0.735 1.820 -0.207 -1.959 -2.659 -2.317
C4 0.342 -0.566 0.177 9.941 -8.535 0.993
C5 -0.273 -0.664 1.382 -8.454 2.413 4.369
Br6 0.146 -1.903 2.621 1.491 -2.376 1.651
C7 -1.796 -0.944 1.028 -2.269 2.078 -0.926
F8 -2.010 -2.102 0.371 0.498 -0.503 0.530
F9 -2.761 -0.834 2.030 1.375 -0.787 0.364
H10 0.337 -0.864 -2.323 1.305 2.128 -0.274
H11 1.857 0.206 -2.009 1.541 -0.671 -0.209
H12 0.548 0.925 -2.643 -2.147 3.954 -3.185
H13 1.815 1.843 -0.008 -0.200 0.207 -0.358
H14 0.280 2.437 -1.085 1.303 -0.532 2.072
H15 0.171 1.852 0.689 -0.286 1.227 0.889
H16 1.591 -0.613 0.769 -1.335 -0.010 -1.246
H17 0.522 -1.685 -0.292 -1.039 2.616 0.785
H18 -0.428 0.260 2.042 0.718 -0.656 -1.448
H19 -2.227 -0.169 0.360 1.179 -0.146 -0.081

Bond to hydrogen, length, relaxed length, force on H away from its neighbour:
C1–H10 1.175 1.088 -2.358
C1–H11 1.056 1.100 1.513
C1–H12 0.970 1.088 5.462
C3–H13 1.098 1.100 -0.257
C3–H14 1.166 1.089 -2.351
C3–H15 1.059 1.089 0.941
C4–H16 1.383 1.099 -1.739
C4–H17 1.227 1.089 -2.839
C5–H18 1.146 1.085 -1.460
C7–H19 1.110 1.089 -0.511

COC(=O)COC(=N)CP(C)C:

Energy above the relaxed shape: 0.407 eV

atom x y z Fx Fy Fz
C1 -1.218 -2.191 -3.047 -0.441 0.191 -0.157
O2 -1.373 -0.788 -2.764 0.604 -0.587 1.102
C3 -0.547 -0.395 -1.760 0.295 2.115 -1.032
O4 0.314 -1.033 -1.222 -0.548 -0.433 -0.025
C5 -0.713 1.150 -1.619 -1.892 -0.805 -0.172
O6 -0.163 1.661 -0.443 0.978 0.190 -0.810
C7 -0.736 1.256 0.681 0.615 0.088 1.822
N8 -1.761 0.534 0.692 -0.992 -0.481 -0.991
C9 0.041 1.705 1.884 -0.168 -0.165 -0.065
P10 1.466 0.649 2.467 -0.580 0.086 0.828
C11 2.507 0.565 1.007 -1.137 -0.865 -2.471
C12 0.685 -1.009 2.437 -1.465 0.407 -1.700
H13 -1.919 -2.411 -3.845 0.057 -0.004 0.013
H14 -0.205 -2.380 -3.345 0.401 -0.161 -0.217
H15 -1.440 -2.782 -2.167 -0.085 -0.020 0.114
H16 -1.811 1.341 -1.618 0.691 -0.132 -0.113
H17 -0.285 1.670 -2.474 0.273 -0.189 0.185
H18 -2.114 0.346 1.612 0.144 -0.057 0.391
H19 0.455 2.675 1.705 0.374 0.668 -0.230
H20 -0.641 1.838 2.718 -0.074 -0.218 0.173
H21 2.862 1.551 0.726 0.143 0.125 0.106
H22 3.354 -0.092 1.186 0.072 0.004 0.064
H23 1.906 0.151 0.091 1.174 0.642 1.615
H24 -0.146 -1.076 3.143 0.280 0.045 0.188
H25 0.229 -1.234 1.419 0.649 0.257 1.040
H26 1.413 -1.752 2.642 0.637 -0.700 0.340

Bond to hydrogen, length, relaxed length, force on H away from its neighbour:
C1–H13 1.085 1.083 -0.046
C1–H14 1.073 1.086 0.467
C1–H15 1.083 1.086 0.121
C5–H16 1.114 1.087 -0.703
C5–H17 1.088 1.088 -0.128
N8–H18 1.003 1.013 0.319
C9–H19 1.070 1.090 0.789
C9–H20 1.086 1.090 0.153
C11–H21 1.085 1.089 0.133
C11–H22 1.087 1.091 0.064
C11–H23 1.171 1.088 -2.093
C12–H24 1.092 1.090 -0.094
C12–H25 1.138 1.090 -1.241
C12–H26 1.060 1.091 0.994

Cc1ccc(/N=C/C=C\c2ccco2)cc1:

Energy above the relaxed shape: 0.602 eV

atom x y z Fx Fy Fz
C1 4.808 2.073 -0.250 2.145 1.206 -1.130
C2 3.675 1.163 -0.484 0.237 0.848 0.309
C3 3.446 0.610 -1.738 -0.543 -0.816 0.201
C4 2.370 -0.255 -1.874 0.291 -0.705 -2.821
C5 1.487 -0.513 -0.836 -0.596 -0.594 -0.377
N6 0.438 -1.409 -1.090 -0.667 -0.658 -0.382
C7 -0.729 -1.204 -0.583 0.911 2.106 1.359
C8 -1.814 -2.121 -0.731 -1.146 0.706 1.002
C9 -3.062 -2.002 -0.157 1.356 -1.414 -2.076
C10 -3.627 -0.970 0.585 -1.016 1.537 1.616
C11 -4.911 -0.855 1.131 0.310 -2.079 -1.117
C12 -4.933 0.333 1.860 -0.025 0.706 0.400
C13 -3.710 0.892 1.746 0.474 -0.638 -0.650
O14 -2.870 0.137 0.975 -1.242 -0.676 0.036
C15 1.711 0.036 0.392 0.457 1.453 1.720
C16 2.820 0.928 0.563 -1.739 -1.315 0.949
H17 5.791 1.585 -0.493 -0.827 0.304 0.290
H18 4.888 2.474 0.755 -0.191 -0.253 0.200
H19 4.793 2.979 -0.915 -0.197 -0.810 0.409
H20 4.127 0.779 -2.563 -0.078 0.075 0.066
H21 2.183 -0.773 -2.888 0.243 0.893 1.825
H22 -0.887 -0.273 0.061 0.025 -1.194 -0.903
H23 -1.597 -2.968 -1.315 0.090 -0.986 -0.608
H24 -3.755 -2.799 -0.441 0.100 0.276 0.366
H25 -5.703 -1.647 1.017 1.001 1.199 0.144
H26 -5.725 0.771 2.416 -0.465 0.062 0.217
H27 -3.284 1.782 2.105 0.313 0.868 0.409
H28 1.009 -0.168 1.228 0.719 0.137 -0.643
H29 2.975 1.370 1.564 0.059 -0.238 -0.813

Bond to hydrogen, length, relaxed length, force on H away from its neighbour:
C1–H17 1.124 1.090 -0.918
C1–H18 1.085 1.088 0.078
C1–H19 1.124 1.090 -0.892
C3–H20 1.083 1.083 -0.088
C4–H21 1.154 1.080 -2.044
C7–H22 1.143 1.089 -1.485
C8–H23 1.051 1.082 1.151
C9–H24 1.094 1.082 -0.360
C11–H25 1.126 1.075 -1.562
C12–H26 1.062 1.075 0.486
C13–H27 1.050 1.074 1.003
C15–H28 1.111 1.081 -0.964
C16–H29 1.105 1.082 -0.823

C=C(CO/C=C/F)OC(C)=O:

Energy above the relaxed shape: 0.313 eV

atom x y z Fx Fy Fz
C1 -0.318 -1.232 1.554 -0.609 0.023 0.843
C2 -0.681 -0.619 0.437 0.712 -0.512 -0.737
C3 -1.260 0.760 0.246 0.693 -0.464 1.036
O4 -1.344 1.459 1.470 -1.917 -0.844 -0.498
C5 -0.275 2.074 1.899 4.935 1.072 0.005
C6 1.022 1.989 1.402 -2.780 -0.129 0.475
F7 2.015 2.715 1.950 -0.279 -0.043 0.075
O8 -0.542 -1.326 -0.784 0.226 0.310 0.054
C9 0.539 -0.985 -1.570 -1.346 0.053 0.280
C10 0.507 -1.793 -2.828 0.658 -0.300 -0.498
O11 1.309 -0.125 -1.261 0.387 0.012 -0.086
H12 -0.526 -0.728 2.509 0.317 -0.293 -0.537
H13 0.042 -2.270 1.573 -0.114 0.694 -0.180
H14 -0.673 1.345 -0.444 0.242 0.065 -0.469
H15 -2.258 0.647 -0.101 -0.838 0.043 -0.397
H16 -0.399 2.697 2.767 -0.420 0.082 0.159
H17 1.306 1.379 0.564 0.300 -0.031 -0.074
H18 1.354 -1.456 -3.466 -0.677 -0.468 0.417
H19 -0.446 -1.702 -3.371 0.354 0.213 0.357
H20 0.594 -2.861 -2.555 0.155 0.517 -0.224

Bond to hydrogen, length, relaxed length, force on H away from its neighbour:
C1–H12 1.100 1.078 -0.661
C1–H13 1.099 1.078 -0.696
C3–H14 1.078 1.093 0.467
C3–H15 1.063 1.089 0.912
C5–H16 1.076 1.079 0.224
C6–H17 1.075 1.079 0.155
C10–H18 1.113 1.083 -0.896
C10–H19 1.101 1.088 -0.465
C10–H20 1.106 1.088 -0.542

CO[C@H](Cl)CCS(C)(=O)=O:

Energy above the relaxed shape: 0.251 eV

atom x y z Fx Fy Fz
C1 -0.812 -0.629 2.793 -0.034 0.472 1.574
O2 -0.041 0.265 2.023 0.500 -0.390 -0.953
C3 0.978 -0.396 1.327 -0.631 0.051 0.200
Cl4 2.335 -0.745 2.426 0.541 -0.198 0.432
C5 1.502 0.502 0.238 -1.576 1.883 0.379
C6 0.374 0.989 -0.738 1.780 -0.931 0.113
S7 -0.271 -0.390 -1.619 1.447 -0.552 -2.860
C8 -1.341 0.387 -2.830 0.102 -1.211 0.408
O9 -1.079 -1.202 -0.779 -0.543 -0.339 0.822
O10 0.826 -1.030 -2.362 -1.339 1.006 1.138
H11 -1.607 -0.007 3.252 0.486 -0.530 -0.190
H12 -1.261 -1.408 2.198 -0.089 -0.249 -0.362
H13 -0.170 -1.076 3.593 -0.613 0.265 -0.535
H14 0.661 -1.389 0.966 -0.032 0.535 0.075
H15 1.917 1.425 0.700 -0.192 -0.678 -0.179
H16 2.260 0.012 -0.289 1.099 -0.692 -0.837
H17 0.809 1.667 -1.482 -0.243 -0.095 0.208
H18 -0.433 1.408 -0.201 -0.792 0.664 0.550
H19 -0.769 0.989 -3.497 0.429 0.453 -0.392
H20 -2.101 0.930 -2.317 -0.460 0.508 0.361
H21 -1.812 -0.436 -3.371 0.159 0.030 0.049

Bond to hydrogen, length, relaxed length, force on H away from its neighbour:
C1–H11 1.109 1.085 -0.724
C1–H12 1.078 1.091 0.417
C1–H13 1.119 1.089 -0.840
C3–H14 1.103 1.089 -0.497
C5–H15 1.112 1.089 -0.708
C5–H16 1.045 1.089 1.543
C6–H17 1.097 1.089 -0.296
C6–H18 1.056 1.089 1.148
C8–H19 1.065 1.086 0.732
C8–H20 1.066 1.086 0.761
C8–H21 1.092 1.087 -0.115